## Bond dissociation enthalpy by substituent (calculated, gas phase, 298.15 K, from a machine-learned potential, ±0.6 kcal/mol)

substituent: molecule | product | bond dissociation enthalpy (kcal/mol)
4-aminophenyl: CC#Cc1cccc(-c2ccc(N)cc2)c1 | CC#Cc1c[c]cc(-c2ccc(N)cc2)c1 + [H] | 112.6
H: propynylbenzene (CC#Cc1ccccc1) | CC#Cc1c[c]ccc1 + [H] | 112.7
2-furyl: CC#Cc1cccc(-c2ccco2)c1 | CC#Cc1c[c]cc(-c2ccco2)c1 + [H] | 112.8
formyl: CC#Cc1cccc(C=O)c1 | CC#Cc1c[c]cc(C=O)c1 + [H] | 112.9
4-cyanophenyl: CC#Cc1cccc(-c2ccc(C#N)cc2)c1 | CC#Cc1c[c]cc(-c2ccc(C#N)cc2)c1 + [H] | 112.9
4-nitrophenyl: CC#Cc1cccc(-c2ccc([N+](=O)[O-])cc2)c1 | CC#Cc1c[c]cc(-c2ccc([N+](=O)[O-])cc2)c1 + [H] | 113.0
methylsulfonyl: CC#Cc1cccc(S(C)(=O)=O)c1 | CC#Cc1c[c]cc(S(C)(=O)=O)c1 + [H] | 113.2

tert-butyl: CC(C[N+](=O)[O-])CC(C)(C)C | CC([CH][N+](=O)[O-])CC(C)(C)C + [H] | 96.0
benzyl: CC(CCc1ccccc1)C[N+](=O)[O-] | CC([CH][N+](=O)[O-])CCc1ccccc1 + [H] | 97.0
methoxycarbonyl: COC(=O)CC(C)C[N+](=O)[O-] | COC(=O)CC(C)[CH][N+](=O)[O-] + [H] | 97.2
vinyl: C=CCC(C)C[N+](=O)[O-] | C=CCC(C)[CH][N+](=O)[O-] + [H] | 97.2
dimethylamino: CC(CN(C)C)C[N+](=O)[O-] | CC([CH][N+](=O)[O-])CN(C)C + [H] | 97.3
methoxy: COCC(C)C[N+](=O)[O-] | COCC(C)[CH][N+](=O)[O-] + [H] | 97.5
fluoro: CC(CF)C[N+](=O)[O-] | CC([CH][N+](=O)[O-])CF + [H] | 97.7
methylsulfonyl: CC(C[N+](=O)[O-])CS(C)(=O)=O | CC([CH][N+](=O)[O-])CS(C)(=O)=O + [H] | 98.3

dimethylamino: CN(C)CC(=O)c1cccc(C(=O)O)c1 | CN(C)[CH]C(=O)c1cccc(C(=O)O)c1 + [H] | 76.7
acetamido: CC(=O)NCC(=O)c1cccc(C(=O)O)c1 | CC(=O)N[CH]C(=O)c1cccc(C(=O)O)c1 + [H] | 80.3
vinyl: C=CCC(=O)c1cccc(C(=O)O)c1 | C=C[CH]C(=O)c1cccc(C(=O)O)c1 + [H] | 80.3
acetoxy: CC(=O)OCC(=O)c1cccc(C(=O)O)c1 | CC(=O)O[CH]C(=O)c1cccc(C(=O)O)c1 + [H] | 90.2
isopropyl: CC(C)CC(=O)c1cccc(C(=O)O)c1 | CC(C)[CH]C(=O)c1cccc(C(=O)O)c1 + [H] | 92.0
aminomethyl: NCCC(=O)c1cccc(C(=O)O)c1 | NC[CH]C(=O)c1cccc(C(=O)O)c1 + [H] | 93.5
H: CC(=O)c1cccc(C(=O)O)c1 | [CH2]C(=O)c1cccc(C(=O)O)c1 + [H] | 96.8
nitro: O=C(O)c1cccc(C(=O)C[N+](=O)[O-])c1 | O=C(O)c1cccc(C(=O)[CH][N+](=O)[O-])c1 + [H] | 98.0